# Calculated geometry and vibrations of C[Si](C)(C)C[C@H](Cl)N=O, C5H12ClNOSi (isolated molecules, Å, at the energy minimum)

21
C[Si](C)(C)C[C@H](Cl)N=O
Cl 1.137 -2.604 0.662
H -0.820 2.573 1.053
H -1.558 -0.219 2.254
H -0.387 2.704 -0.651
H 1.892 -1.210 -1.076
H -2.803 -0.331 1.012
H -1.923 -0.178 -2.035
O 4.068 -0.867 -0.343
H -0.707 -1.417 -1.744
C -1.757 -0.549 1.234
H -0.236 0.146 -2.422
H -2.052 2.356 -0.187
H 1.290 0.199 1.579
H -1.619 -1.628 1.198
C -1.008 2.159 0.061
N 3.271 -1.106 0.528
C 1.176 0.132 0.493
C 1.862 -1.121 0.007
Si -0.649 0.327 0.019
C -0.897 -0.344 -1.705
H 1.722 0.980 0.063

Frequencies (harmonic, cm-1): 33, 56, 74, 104, 146, 157, 168, 176, 196, 211, 218, 243, 321, 354, 367, 522, 612, 665, 679, 698, 706, 716, 766, 777, 835, 867, 877, 888, 956, 1050, 1163, 1212, 1279, 1290, 1291, 1298, 1330, 1447, 1458, 1461, 1462, 1470, 1473, 1479, 1587, 3020, 3028, 3029, 3032, 3077, 3107, 3109, 3110, 3112, 3114, 3115, 3132
Zero-point energy: 103.1 kcal/mol
Entropy at 298.15 K (vibrations below 60 cm^-1 counted as 60): 476.9 J/(mol K)
Rotational constants (GHz): 1.649, 0.700, 0.591